# Reaction enthalpies from bond strengths, computed (gas phase, 298.15 K, bond dissociation enthalpies in kJ/mol, ±2 kJ/mol)

CC1CC(S(C)(=O)=O)S1 + Cl (hydrogen chloride) -> CC1CC(Cl)(S(C)(=O)=O)S1 + [H][H] (hydrogen)
Broken: C-H in CC1CC(S(C)(=O)=O)S1 389, Cl-H in Cl (hydrogen chloride) 431
Formed: C-Cl in CC1CC(Cl)(S(C)(=O)=O)S1 315, H-H in [H][H] (hydrogen) 435
ΔH = 820 - 750 = 70 kJ/mol